Enthalpies of isomers, computed (isolated molecules, 298.15 K):

C13H17NS (±1 kJ/mol):

| isomer | ΔH relative to the lowest isomer listed (kJ/mol) |
| --- | --- |
| c1ccc(S[C@@H]2CC[C@H]3CCN[C@H]32)cc1 | 0.0 |
| c1ccc(S[C@@H]2CC[C@@H]3CCN[C@@H]32)cc1 | 3.6 |
| c1ccc(S[C@@H]2CC[C@@H]3CCN[C@H]32)cc1 | 43.0 |
| c1ccc(S[C@@H]2CC[C@H]3CCN[C@@H]32)cc1 | 44.1 |

C6H13NO (±1.5 kJ/mol):

| isomer | ΔH relative to the lowest isomer listed (kJ/mol) |
| --- | --- |
| CC(=O)[C@@H](C)CCN | 0.0 |
| OC[C@@H]1CCCCN1 | 17.9 |
| CC(C)(C)C(=N)CO | 25.8 |
| CCC(=O)CN(C)C | 57.3 |
| CCC/N=C/CCO | 58.1 |
| CNC1CCOCC1 | 63.1 |
| C/C(=N\O)C(C)(C)C | 120.1 |
| C=CC[C@@H](N)COC | 120.3 |
| C=CN(C)CCOC | 152.7 |
| CC(C)N1CCCO1 | 176.4 |
| C[C@@H](N=O)C(C)(C)C | 193.8 |
| CO[N@@]1C[C@@H]1C(C)C | 269.4 |

C12H21NO (±3 kJ/mol):

| isomer | ΔH relative to the lowest isomer listed (kJ/mol) |
| --- | --- |
| C[C@@H]1C[C@@H]2CCCC[C@@H]2[C@H](C(N)=O)C1 | 0.0 |
| C1CN[C@@H]2CCC[C@@]23CCOC[C@H]3C1 | 162.0 |

C6H9NO5 (±0.9 kJ/mol):

| isomer | ΔH relative to the lowest isomer listed (kJ/mol) |
| --- | --- |
| CO/C=N/OC(=O)CC(=O)OC | 0.0 |
| CO/C=N\OC(=O)CC(=O)OC | 17.0 |

C15H9F3N4O (±4 kJ/mol):

| isomer | ΔH relative to the lowest isomer listed (kJ/mol) |
| --- | --- |
| C#Cc1c(C(=O)Nc2ccc3nc[nH]c3c2)ccn1C(F)(F)F | 0.0 |
| C=C(/N=N/c1ccc2nonc2c1)c1ccccc1C(F)(F)F | 296.3 |

C11H16N2 (±2 kJ/mol):

| isomer | ΔH relative to the lowest isomer listed (kJ/mol) |
| --- | --- |
| C(=C\C1CCCCC1)/c1ncc[nH]1 | 0.0 |
| c1ncc(CCC2CCCC2)cn1 | 2.1 |

C3H4N4O (±1.5 kJ/mol):

| isomer | ΔH relative to the lowest isomer listed (kJ/mol) |
| --- | --- |
| NC(=O)n1ccnn1 | 0.0 |
| Nc1nncnc1O | 23.9 |
| [N-]=[N+]=N/C=C/C(N)=O | 128.8 |
| O/N=C\n1ccnn1 | 244.6 |

C4H4F3N5O3 (±3 kJ/mol):

| isomer | ΔH relative to the lowest isomer listed (kJ/mol) |
| --- | --- |
| NC(=O)n1nnnc1[C@@H](O)OC(F)(F)F | 0.0 |
| NCO/N=C(\OC(F)(F)F)c1nnon1 | 394.2 |